Conformers, computed (isolated molecules, atoms numbered as in the SMILES, hydrogens last, ±0.004 eV):

C#Cc1cccc(/C=C\COC)c1:

conformer	shape	energy above the lowest (eV)
1	C6-C7-C8-C9 -143°; C8-C9-C10-O11 -95°; C9-C10-O11-C12 179°	0.000
2	C6-C7-C8-C9 38°; C8-C9-C10-O11 -95°; C9-C10-O11-C12 -179°	0.009
3	C6-C7-C8-C9 148°; C8-C9-C10-O11 -150°; C9-C10-O11-C12 -179°	0.015
4	C6-C7-C8-C9 -34°; C8-C9-C10-O11 -148°; C9-C10-O11-C12 -178°	0.023
5	C6-C7-C8-C9 -142°; C8-C9-C10-O11 140°; C9-C10-O11-C12 -72°	0.023

C#CC[C@H]1N[C@@H]1[Si](C)(C)C:

conformer	shape	energy above the lowest (eV)
1	C2-C3-C4-N5 -38°; N5-C6-Si7-C8 73°	0.000
2	C2-C3-C4-N5 -155°; N5-C6-Si7-C8 -153°	0.007
3	C2-C3-C4-N5 89°; N5-C6-Si7-C8 -152°	0.036
4	C2-C3-C4-N5 -159°; N5-C6-Si7-C8 -45°	0.049
5	C2-C3-C4-N5 78°; N5-C6-Si7-C8 -167°	0.063

C=CCc1cccc(/C=C/[C@H]2CO2)c1:

conformer	shape	energy above the lowest (eV)
1	C1-C2-C3-C4 1°; C2-C3-C4-C5 -87°; C7-C8-C9-C10 -175°; C9-C10-C11-C12 -68°	0.000
2	C1-C2-C3-C4 1°; C2-C3-C4-C5 88°; C7-C8-C9-C10 12°; C9-C10-C11-C12 -67°	0.003
3	C1-C2-C3-C4 -1°; C2-C3-C4-C5 94°; C7-C8-C9-C10 -161°; C9-C10-C11-C12 -65°	0.004
4	C1-C2-C3-C4 -122°; C2-C3-C4-C5 70°; C7-C8-C9-C10 -175°; C9-C10-C11-C12 -69°	0.006
5	C1-C2-C3-C4 -120°; C2-C3-C4-C5 -101°; C7-C8-C9-C10 9°; C9-C10-C11-C12 -67°	0.009

C=CCc1cccc(/C=C\[C@H]2CO2)c1:

conformer	shape	energy above the lowest (eV)
1	C1-C2-C3-C4 -120°; C2-C3-C4-C5 52°; C7-C8-C9-C10 144°; C9-C10-C11-C12 137°	0.000
2	C1-C2-C3-C4 -119°; C2-C3-C4-C5 58°; C7-C8-C9-C10 -142°; C9-C10-C11-C12 172°	0.014
3	C1-C2-C3-C4 1°; C2-C3-C4-C5 -89°; C7-C8-C9-C10 -145°; C9-C10-C11-C12 178°	0.015
4	C1-C2-C3-C4 -120°; C2-C3-C4-C5 81°; C7-C8-C9-C10 -144°; C9-C10-C11-C12 178°	0.020
5	C1-C2-C3-C4 -118°; C2-C3-C4-C5 -117°; C7-C8-C9-C10 41°; C9-C10-C11-C12 169°	0.020